Computed bond dissociation enthalpies of CC(=O)c1ccc(N)s1 (gas phase, 298.15 K, ±0.5 kcal/mol):

bond,radicals formed,bond dissociation enthalpy (kcal/mol)
N-H,CC(=O)c1ccc([NH])s1 + [H] (hydrogen atom),82.6
C-C,[CH3] (methyl radical) + Nc1ccc([C]=O)s1,84.3
C-H,[CH2]C(=O)c1ccc(N)s1 + [H] (hydrogen atom),96.7
C-C,C[C]=O (acetyl radical) + Nc1cc[c]s1,106.2
C-N,CC(=O)c1cc[c]s1 + [NH2] (amino radical),106.5
C-H,CC(=O)c1[c]cc(N)s1 + [H] (hydrogen atom),114.7
C-H,CC(=O)c1c[c]c(N)s1 + [H] (hydrogen atom),116.2